Conformers of CN(C)CNC(=O)OCC1CC1 (computed, gas phase, atoms numbered as in the SMILES, hydrogens last, from a machine-learned potential, ±0.1 kcal/mol):

conformer: shape | ΔE (kcal/mol)
- 1: C1-N2-C4-N5 -169°; N2-C4-N5-C6 -102°; C4-N5-C6-O7 -9°; N5-C6-O8-C9 175°; C6-O8-C9-C10 -92° | 0.00
- 2: C1-N2-C4-N5 69°; N2-C4-N5-C6 -103°; C4-N5-C6-O7 -9°; N5-C6-O8-C9 178°; C6-O8-C9-C10 -77° | 0.18
- 3: C1-N2-C4-N5 69°; N2-C4-N5-C6 -103°; C4-N5-C6-O7 -10°; N5-C6-O8-C9 179°; C6-O8-C9-C10 -178° | 0.51
- 4: C1-N2-C4-N5 65°; N2-C4-N5-C6 -96°; C4-N5-C6-O7 175°; N5-C6-O8-C9 -177°; C6-O8-C9-C10 77° | 1.13
- 5: C1-N2-C4-N5 -169°; N2-C4-N5-C6 -99°; C4-N5-C6-O7 168°; N5-C6-O8-C9 -177°; C6-O8-C9-C10 77° | 1.72